Calculated electron affinities of radicals (gas phase, 298.15 K, ±2 kJ/mol)

radical,anion,electron affinity (kJ/mol)
O=C=C([CH]C(=O)O)C(=O)O,O=C=C([CH-]C(=O)O)C(=O)O,274
[O]C(=O)C(=C=O)CC(=O)O,O=C=C(CC(=O)O)C(=O)[O-],442
[NH]C(=O)C1SC(O)CCOC1(N)S(=O)(=O)c1nnc(Br)[nH]1,[NH-]C(=O)C1SC(O)CCOC1(N)S(=O)(=O)c1nnc(Br)[nH]1,426
NC(=O)[C]1SC(O)CCOC1(N)S(=O)(=O)c1nnc(Br)[nH]1,NC(=O)[C-]1SC(O)CCOC1(N)S(=O)(=O)c1nnc(Br)[nH]1,332
NC(=O)C1SC(O)CCOC1(N)S(=O)(=O)C1=NN=C(Br)[N]1,NC(=O)C1SC(O)CCOC1(N)S(=O)(=O)c1nnc(Br)[n-]1,463
[CH2]C(=O)Cc1cccc(OO)c1,[CH2-]C(=O)Cc1cccc(OO)c1,211
CC(=O)[CH]c1cccc(OO)c1,CC(=O)[CH-]c1cccc(OO)c1,221
CC(=O)Cc1cccc(O[O])c1,CC(=O)Cc1cccc(O[O-])c1,217